Electron affinities of radicals (calculated, gas phase, 298.15 K, from a machine-learned potential, ±2 kJ/mol)

radical                   anion                    electron affinity (kJ/mol)
COC1=CC(C2CC2)=N[N]1      COc1cc(C2CC2)n[n-]1      240.2
COC1=N[N]C(Cc2ccccc2)=C1  COc1cc(Cc2ccccc2)[n-]n1  251.7
COC1=CC(N(C)C)=N[N]1      COc1cc(N(C)C)n[n-]1      194.8